Conformers, computed (isolated molecules, atoms numbered as in the SMILES, hydrogens last, ±0.1 kcal/mol):

C=Cc1nccc(C(C)=O)n1

conformer,shape,ΔE (kcal/mol)
1,C1-C2-C3-N4 0°; C6-C7-C8-C9 -180°,0.00
2,C1-C2-C3-N4 180°; C6-C7-C8-C9 -179°,0.01
3,C1-C2-C3-N4 180°; C6-C7-C8-C9 -1°,5.21
4,C1-C2-C3-N4 0°; C6-C7-C8-C9 0°,5.42

19
C=Cc1nccc(C(C)=O)n1 conformer 1, 0.00 kcal/mol
C -3.1085 1.2607 -1.3746
C -1.9760 1.3082 -0.6706
C -1.0411 0.1810 -0.5597
N -1.3330 -0.9580 -1.2030
C -0.4599 -1.9533 -1.0783
C 0.7017 -1.8413 -0.3260
C 0.9096 -0.6208 0.2979
C 2.1438 -0.3983 1.1360
C 2.3023 0.9409 1.7908
O 2.9523 -1.2939 1.2514
N 0.0489 0.3932 0.1895
H -3.7617 2.1186 -1.4275
H -3.3901 0.3626 -1.9043
H -1.6798 2.1991 -0.1348
H -0.7006 -2.8704 -1.6004
H 1.4139 -2.6442 -0.2201
H 3.2319 0.9558 2.3497
H 1.4548 1.1335 2.4471
H 2.2916 1.7263 1.0368

19
C=Cc1nccc(C(C)=O)n1 conformer 2, 0.01 kcal/mol
C -0.3183 1.6587 -2.5902
C -1.3225 1.4300 -1.7419
C -1.1819 0.6428 -0.5102
N -2.2873 0.5086 0.2336
C -2.1701 -0.2056 1.3551
C -0.9763 -0.7855 1.7482
C 0.1095 -0.5835 0.9037
C 1.4534 -1.1749 1.2486
C 2.5896 -0.9124 0.3063
O 1.5698 -1.8316 2.2605
N 0.0195 0.1228 -0.2192
H -0.4725 2.2443 -3.4839
H 0.6678 1.2619 -2.3980
H -2.3143 1.8207 -1.9200
H -3.0673 -0.3098 1.9509
H -0.8708 -1.3624 2.6530
H 2.7384 0.1601 0.1933
H 2.3476 -1.2982 -0.6828
H 3.4857 -1.3860 0.6931

19
C=Cc1nccc(C(C)=O)n1 conformer 3, 5.21 kcal/mol
C -1.7399 -2.5067 -1.8393
C -0.5004 -2.5888 -1.3512
C 0.1414 -1.5006 -0.6024
N 1.3940 -1.7372 -0.1752
C 1.9779 -0.7556 0.5044
C 1.3445 0.4516 0.7673
C 0.0496 0.5949 0.2790
C -0.7532 1.8633 0.4921
C -0.1037 2.9754 1.2747
O -1.8692 1.9633 0.0434
N -0.5514 -0.3761 -0.4028
H -2.3285 -1.6122 -1.6958
H -2.1736 -3.3312 -2.3851
H 0.1068 -3.4732 -1.4828
H 2.9865 -0.9422 0.8503
H 1.8430 1.2303 1.3224
H 0.8067 3.3104 0.7772
H -0.8021 3.8017 1.3515
H 0.1717 2.6328 2.2723

19
C=Cc1nccc(C(C)=O)n1 conformer 4, 5.42 kcal/mol
C -2.1343 -3.1536 -0.9856
C -0.9841 -2.4792 -1.0423
C -0.7700 -1.1862 -0.3808
N -1.7874 -0.6540 0.3223
C -1.5519 0.5138 0.9006
C -0.3275 1.1690 0.7984
C 0.6562 0.5361 0.0526
C 2.0332 1.1387 -0.1376
C 2.3113 2.4655 0.5216
O 2.8660 0.5654 -0.7966
N 0.4381 -0.6416 -0.5381
H -2.2433 -4.1013 -1.4911
H -2.9760 -2.7629 -0.4332
H -0.1311 -2.8536 -1.5902
H -2.3671 0.9461 1.4670
H -0.1666 2.1202 1.2802
H 2.1791 2.3931 1.6011
H 1.6237 3.2272 0.1541
H 3.3317 2.7571 0.2976

OB(O)Cn1ncnc1Br

conformer,shape,ΔE (kcal/mol)
1,H11-O1-B2-O3 -179°; O1-B2-O3-H12 1°; O1-B2-C4-N5 4°; B2-C4-N5-N6 -7°; hydrogen bond O1-H···N6 1.88 Å,0.00
2,H11-O1-B2-O3 -179°; O1-B2-O3-H12 -179°; O1-B2-C4-N5 5°; B2-C4-N5-N6 -10°; hydrogen bond O1-H···N6 1.88 Å,3.63
3,H11-O1-B2-O3 0°; O1-B2-O3-H12 0°; O1-B2-C4-N5 3°; B2-C4-N5-N6 -100°,7.29
4,H11-O1-B2-O3 -175°; O1-B2-O3-H12 178°; O1-B2-C4-N5 -92°; B2-C4-N5-N6 84°,8.54

15
OB(O)Cn1ncnc1Br conformer 1, 0.00 kcal/mol
O 1.0550 -1.0084 1.8104
B 0.4804 -1.6363 0.7670
O 0.5022 -2.9932 0.6684
C -0.2789 -0.9198 -0.4376
N -0.2700 0.5369 -0.4305
N 0.2127 1.2707 0.6052
C 0.0173 2.5159 0.2083
N -0.5593 2.6446 -1.0099
C -0.7198 1.3880 -1.3662
Br -1.4743 0.8054 -2.9540
H 0.9351 -0.0475 1.7289
H 0.9533 -3.3940 1.4144
H 0.1606 -1.2564 -1.3768
H -1.3158 -1.2603 -0.4463
H 0.3015 3.3544 0.8187

15
OB(O)Cn1ncnc1Br conformer 2, 3.63 kcal/mol
O -2.0605 0.9108 0.8768
B -0.9379 0.6476 1.5612
O -0.9214 0.9589 2.8883
C 0.3763 -0.0189 0.9306
N 0.3693 -0.2468 -0.5074
N -0.7434 -0.1147 -1.2741
C -0.3132 -0.4266 -2.4835
N 0.9990 -0.7552 -2.5581
C 1.3793 -0.6310 -1.3055
Br 3.0882 -0.9429 -0.6618
H -1.9635 0.6334 -0.0476
H -0.0973 0.7664 3.3331
H 1.2385 0.6111 1.1571
H 0.5554 -0.9764 1.4267
H -0.9688 -0.4157 -3.3357

15
OB(O)Cn1ncnc1Br conformer 3, 7.29 kcal/mol
O 1.4517 0.5743 -1.1019
B 1.2945 1.0564 0.1565
O 2.1409 1.9052 0.8015
C 0.0102 0.6089 0.9669
N -0.8225 -0.3424 0.2578
N -1.9437 0.0498 -0.3926
C -2.3474 -1.0700 -0.9681
N -1.5654 -2.1569 -0.7409
C -0.6237 -1.6464 0.0217
Br 0.8224 -2.5705 0.7281
H 2.2360 0.8612 -1.5707
H 2.9121 2.1809 0.3051
H 0.2951 0.1830 1.9293
H -0.6209 1.4712 1.1749
H -3.2393 -1.1049 -1.5678

15
OB(O)Cn1ncnc1Br conformer 4, 8.54 kcal/mol
O 1.7303 -1.9763 0.6906
B 1.5333 -0.6375 0.7268
O 2.5810 0.1365 0.3501
C 0.1276 0.0032 1.1534
N -0.7037 0.2132 -0.0248
N -1.4607 -0.7924 -0.5254
C -1.9824 -0.2458 -1.6114
N -1.6083 1.0366 -1.8537
C -0.8049 1.2734 -0.8403
Br 0.1122 2.8597 -0.5332
H 0.9441 -2.4832 0.8933
H 2.3888 1.0748 0.3574
H -0.4453 -0.6402 1.8183
H 0.2464 0.9675 1.6455
H -2.6585 -0.7895 -2.2466